Bonds broken and formed, calculated (isolated molecules, 298.15 K, bond dissociation enthalpies in kcal/mol, ±0.5 kcal/mol)

O=[N+]([O-])c1ccc(C(F)(F)F)cc1 + bromine, BrBr -> O=[N+]([O-])c1ccc(C(F)(F)F)c(Br)c1 + hydrogen bromide, Br
Broken: C-H in O=[N+]([O-])c1ccc(C(F)(F)F)cc1 115.0, Br-Br in bromine, BrBr 46.0
Formed: C-Br in O=[N+]([O-])c1ccc(C(F)(F)F)c(Br)c1 79.5, H-Br in hydrogen bromide, Br 87.2
ΔH = 161.0 - 166.7 = -5.7 kcal/mol

C#CCC(F)(F)F + hydrogen chloride, Cl -> chloroacetylene, C#CCl + CC(F)(F)F
Broken: C-C in C#CCC(F)(F)F 125.4, Cl-H in hydrogen chloride, Cl 103.0
Formed: C-Cl in chloroacetylene, C#CCl 109.6, C-H in CC(F)(F)F 106.1
ΔH = 228.4 - 215.7 = 12.7 kcal/mol

COC(=O)CCC(C)C(C)=O + hydrogen, [H][H] -> methane, C + COC(=O)CCC(C)C=O
Broken: C-C in COC(=O)CCC(C)C(C)=O 84.7, H-H in hydrogen, [H][H] 104.1
Formed: C-H in methane, C 104.7, C-H in COC(=O)CCC(C)C=O 89.4
ΔH = 188.8 - 194.1 = -5.3 kcal/mol